Bond dissociation enthalpy by substituent (calculated, isolated molecules, 298.15 K, from a machine-learned potential, ±2 kJ/mol)

substituent: molecule, product, bond dissociation enthalpy (kJ/mol)
- fluoromethyl: CC(CN(C)C)OC(=O)CCF, C[CH]OC(=O)CCF + [CH2]N(C)C, 336
- H: CC(=O)OC(C)CN(C)C, C[CH]OC(C)=O + [CH2]N(C)C, 338
- dihydroxyboryl: CC(CN(C)C)OC(=O)CB(O)O, C[CH]OC(=O)CB(O)O + [CH2]N(C)C, 340
- 4-methylphenyl: Cc1ccc(CC(=O)OC(C)CN(C)C)cc1, C[CH]OC(=O)Cc1ccc(C)cc1 + [CH2]N(C)C, 340
- formyl: CC(CN(C)C)OC(=O)CC=O, C[CH]OC(=O)CC=O + [CH2]N(C)C, 342
- methylsulfonyl: CC(CN(C)C)OC(=O)CS(C)(=O)=O, C[CH]OC(=O)CS(C)(=O)=O + [CH2]N(C)C, 344
- 4-chlorophenyl: CC(CN(C)C)OC(=O)Cc1ccc(Cl)cc1, C[CH]OC(=O)Cc1ccc(Cl)cc1 + [CH2]N(C)C, 347

- chloro: C#CCC(N)CCl, C#CC[C](N)CCl + [H], 373
- amino: C#CCC(N)CN, C#CC[C](N)CN + [H], 380
- isopropyl: C#CCC(N)CC(C)C, C#CC[C](N)CC(C)C + [H], 382
- H: C#CCC(C)N, C#CC[C](C)N + [H], 384
- cyclopropyl: C#CCC(N)CC1CC1, C#CC[C](N)CC1CC1 + [H], 384
- acetamido: C#CCC(N)CNC(C)=O, C#CC[C](N)CNC(C)=O + [H], 384
- methoxy: C#CCC(N)COC, C#CC[C](N)COC + [H], 385
- methyl: C#CCC(N)CC, C#CC[C](N)CC + [H], 386
- carbamoyl: C#CCC(N)CC(N)=O, C#CC[C](N)CC(N)=O + [H], 387
- carboxy: C#CCC(N)CC(=O)O, C#CC[C](N)CC(=O)O + [H], 387
- ethynyl: C#CCC(N)CC#C, C#CC[C](N)CC#C + [H], 389
- hydroxy: C#CCC(N)CO, C#CC[C](N)CO + [H], 390

- phenyl: c1ccc(CCOc2ccccc2)cc1, [CH2]c1ccccc1 + [CH2]Oc1ccccc1, 319
- methylthio: CSCCOc1ccccc1, [CH2]SC + [CH2]Oc1ccccc1, 335
- formyl: O=CCCOc1ccccc1, [CH2]C=O + [CH2]Oc1ccccc1, 339
- amino: NCCOc1ccccc1, [CH2]N + [CH2]Oc1ccccc1, 342
- carboxy: O=C(O)CCOc1ccccc1, [CH2]C(=O)O + [CH2]Oc1ccccc1, 353
- chloro: ClCCOc1ccccc1, [CH2]Cl + [CH2]Oc1ccccc1, 360
- acetoxy: CC(=O)OCCOc1ccccc1, [CH2]OC(C)=O + [CH2]Oc1ccccc1, 364
- H: CCOc1ccccc1, [CH3] + [CH2]Oc1ccccc1, 371
- hydroxymethyl: OCCCOc1ccccc1, [CH2]CO + [CH2]Oc1ccccc1, 374